# Conformers, computed (isolated molecules, atoms numbered as in the SMILES, hydrogens last, ±0.004 eV)

## C=C(CO/C=C\CCO)C1CC1

conformer	shape	ΔE (eV)
1	C1-C2-C3-O4 128°; C2-C3-O4-C5 -68°; C3-O4-C5-C6 -180°; C5-C6-C7-C8 -81°; C6-C7-C8-O9 73°	0.000
2	C1-C2-C3-O4 -134°; C2-C3-O4-C5 -174°; C3-O4-C5-C6 171°; C5-C6-C7-C8 -83°; C6-C7-C8-O9 71°	0.047
3	C1-C2-C3-O4 -4°; C2-C3-O4-C5 -77°; C3-O4-C5-C6 170°; C5-C6-C7-C8 82°; C6-C7-C8-O9 -73°	0.056
4	C1-C2-C3-O4 2°; C2-C3-O4-C5 79°; C3-O4-C5-C6 -171°; C5-C6-C7-C8 6°; C6-C7-C8-O9 -70°	0.060
5	C1-C2-C3-O4 -116°; C2-C3-O4-C5 81°; C3-O4-C5-C6 -132°; C5-C6-C7-C8 -72°; C6-C7-C8-O9 78°	0.076

## N#C[C@H](S)C[SiH3]

conformer	shape	ΔE (eV)
1	C2-C3-S4-H8 55°; C2-C3-C5-Si6 -63°	0.000
2	C2-C3-S4-H8 -64°; C2-C3-C5-Si6 -62°	0.005
3	C2-C3-S4-H8 57°; C2-C3-C5-Si6 -177°	0.006
4	C2-C3-S4-H8 56°; C2-C3-C5-Si6 64°	0.027
5	C2-C3-S4-H8 -61°; C2-C3-C5-Si6 57°	0.029

## O=C[C@H](CCC(=O)O)c1ccc(F)cc1

conformer	shape	ΔE (eV)
1	O1-C2-C3-C4 8°; C2-C3-C4-C5 68°; C3-C4-C5-C6 68°; C4-C5-C6-O7 3°; C5-C6-O8-H22 -179°	0.000
2	O1-C2-C3-C4 11°; C2-C3-C4-C5 67°; C3-C4-C5-C6 178°; C4-C5-C6-O7 3°; C5-C6-O8-H22 -179°	0.054
3	O1-C2-C3-C4 3°; C2-C3-C4-C5 176°; C3-C4-C5-C6 83°; C4-C5-C6-O7 33°; C5-C6-O8-H22 -177°	0.060
4	O1-C2-C3-C4 20°; C2-C3-C4-C5 82°; C3-C4-C5-C6 -56°; C4-C5-C6-O7 84°; C5-C6-O8-H22 174°	0.077
5	O1-C2-C3-C4 -98°; C2-C3-C4-C5 69°; C3-C4-C5-C6 71°; C4-C5-C6-O7 6°; C5-C6-O8-H22 -180°	0.078

## CS(=O)(=O)[C@H]1CCCC[C@H]1S

conformer	shape	ΔE (eV)
1	C1-S2-C5-C6 -38°; C9-C10-S11-H25 -155°; S2 on C5 equatorial; S11 on C10 axial	0.000
2	C1-S2-C5-C6 140°; C9-C10-S11-H25 55°; S2 on C5 axial; S11 on C10 equatorial	0.038
3	C1-S2-C5-C6 -47°; C9-C10-S11-H25 52°; S2 on C5 equatorial; S11 on C10 axial	0.046
4	C1-S2-C5-C6 77°; C9-C10-S11-H25 -176°; S2 on C5 equatorial; S11 on C10 axial	0.047
5	C1-S2-C5-C6 -169°; C9-C10-S11-H25 -48°; S2 on C5 equatorial; S11 on C10 axial	0.110

## Cc1ccc(CC(=O)[C@H](O)CN)cc1

conformer	shape	ΔE (eV)
1	C4-C5-C6-C7 -120°; C5-C6-C7-O8 -123°; C6-C7-C9-O10 174°; C7-C9-O10-H23 9°; C7-C9-C11-N12 52°; hydrogen bond O10-H···O8 1.97 Å	0.000
2	C4-C5-C6-C7 -114°; C5-C6-C7-O8 -100°; C6-C7-C9-O10 5°; C7-C9-O10-H23 -97°; C7-C9-C11-N12 83°; hydrogen bond O10-H···N12 2.03 Å	0.012
3	C4-C5-C6-C7 -58°; C5-C6-C7-O8 83°; C6-C7-C9-O10 -180°; C7-C9-O10-H23 2°; C7-C9-C11-N12 61°; hydrogen bond O10-H···O8 1.99 Å	0.012
4	C4-C5-C6-C7 -106°; C5-C6-C7-O8 -20°; C6-C7-C9-O10 173°; C7-C9-O10-H23 9°; C7-C9-C11-N12 53°; hydrogen bond O10-H···O8 1.98 Å	0.044
5	C4-C5-C6-C7 70°; C5-C6-C7-O8 -102°; C6-C7-C9-O10 20°; C7-C9-O10-H23 -157°; C7-C9-C11-N12 174°; hydrogen bond O10-H···N12 2.13 Å	0.051

## CC(=O)O[C@H]1CC[C@H](C2CC2)C[C@H]1S

conformer	shape	ΔE (eV)
1	C1-C2-O4-C5 -178°; C2-O4-C5-C6 155°; C7-C8-C9-C10 84°; C12-C13-S14-H32 177°; O4 on C5 equatorial; C9 on C8 equatorial; S14 on C13 axial	0.000
2	C1-C2-O4-C5 177°; C2-O4-C5-C6 162°; C7-C8-C9-C10 84°; C12-C13-S14-H32 63°; O4 on C5 equatorial; C9 on C8 equatorial; S14 on C13 axial	0.031
3	C1-C2-O4-C5 -179°; C2-O4-C5-C6 155°; C7-C8-C9-C10 -46°; C12-C13-S14-H32 180°; O4 on C5 equatorial; C9 on C8 equatorial; S14 on C13 axial	0.079
4	C1-C2-O4-C5 177°; C2-O4-C5-C6 162°; C7-C8-C9-C10 -44°; C12-C13-S14-H32 -53°; O4 on C5 equatorial; C9 on C8 equatorial; S14 on C13 axial	0.105
5	C1-C2-O4-C5 179°; C2-O4-C5-C6 82°; C7-C8-C9-C10 -153°; C12-C13-S14-H32 53°; O4 on C5 equatorial; C9 on C8 equatorial; S14 on C13 axial	0.154